## Conformers, computed (gas phase, atoms numbered as in the SMILES, hydrogens last, ±0.4 kJ/mol)

### C#C/C=C/[C@@]1(C#C)C[C@H](C(F)(F)F)[C@@H]1CS[C@H]1CC[C@H](O)COC1

conformer  shape                                                                                                                                       energy above the lowest (kJ/mol)
1          C3-C4-C5-C6 -117°; C8-C9-C10-F11 -171°; C9-C14-C15-S16 -180°; C14-C15-S16-C17 166°; C15-S16-C17-C18 162°; hydrogen bond O21-H···O23 2.15 Å  0.0
2          C3-C4-C5-C6 5°; C8-C9-C10-F11 -170°; C9-C14-C15-S16 -174°; C14-C15-S16-C17 -72°; C15-S16-C17-C18 98°                                        0.6
3          C3-C4-C5-C6 112°; C8-C9-C10-F11 -174°; C9-C14-C15-S16 167°; C14-C15-S16-C17 89°; C15-S16-C17-C18 68°                                        2.5
4          C3-C4-C5-C6 6°; C8-C9-C10-F11 71°; C9-C14-C15-S16 -170°; C14-C15-S16-C17 -96°; C15-S16-C17-C18 63°                                          3.4
5          C3-C4-C5-C6 115°; C8-C9-C10-F11 -53°; C9-C14-C15-S16 164°; C14-C15-S16-C17 85°; C15-S16-C17-C18 77°                                         3.6

### C#C/C=C/[C@@]12CC[C@H](NC)S[C@H]1[C@H](C=C)CC2

conformer  shape                                                                                                                                    energy above the lowest (kJ/mol)
1          C3-C4-C5-C6 89°; C7-C8-N9-C10 174°; C12-C13-C14-C15 121°; C4 on C5 axial; C17 on C5 equatorial; N9 on C8 axial; C13 on C12 equatorial    0.0
2          C3-C4-C5-C6 92°; C7-C8-N9-C10 166°; C12-C13-C14-C15 122°; C4 on C5 axial; C17 on C5 equatorial; N9 on C8 axial; C13 on C12 equatorial    1.8
3          C3-C4-C5-C6 88°; C7-C8-N9-C10 173°; C12-C13-C14-C15 3°; C4 on C5 axial; C17 on C5 equatorial; N9 on C8 axial; C13 on C12 equatorial      2.6
4          C3-C4-C5-C6 -119°; C7-C8-N9-C10 165°; C12-C13-C14-C15 121°; C4 on C5 axial; C17 on C5 equatorial; N9 on C8 axial; C13 on C12 equatorial  7.4
5          C3-C4-C5-C6 87°; C7-C8-N9-C10 68°; C12-C13-C14-C15 -132°; C4 on C5 axial; C17 on C5 equatorial; N9 on C8 axial; C13 on C12 equatorial    7.6